# Computed vibrations (gas phase, harmonic)

## C=CCNC(=S)NCF, C5H9FN2S

Frequencies (harmonic, cm-1): 47, 62, 69, 109, 139, 208, 266, 308, 373, 418, 460, 505, 575, 618, 637, 669, 810, 933, 956, 968, 982, 1020, 1068, 1162, 1170, 1180, 1244, 1281, 1312, 1319, 1348, 1400, 1443, 1467, 1510, 1518, 1542, 1568, 1698, 3042, 3083, 3100, 3147, 3161, 3162, 3242, 3580, 3663
Zero-point energy: 380.1 kJ/mol
Entropy at 298.15 K (vibrations below 60 cm^-1 counted as 60): 425.4 J/(mol K)
Rotational constants (GHz): 1.451, 0.926, 0.593

## C=CCNC(=S)NF, C4H7FN2S

Frequencies (harmonic, cm-1): 33, 71, 113, 165, 232, 252, 366, 406, 448, 532, 567, 609, 672, 740, 815, 925, 949, 970, 974, 1024, 1115, 1170, 1213, 1313, 1315, 1358, 1382, 1451, 1468, 1487, 1592, 1695, 3064, 3120, 3145, 3170, 3241, 3541, 3617
Zero-point energy: 301.0 kJ/mol
Entropy at 298.15 K (vibrations below 60 cm^-1 counted as 60): 393.4 J/(mol K)
Rotational constants (GHz): 2.356, 1.026, 0.767

## C=CCNC(=S)NN(C)C, C6H13N3S

Frequencies (harmonic, cm-1): 38, 44, 72, 89, 117, 160, 240, 252, 274, 325, 352, 380, 449, 466, 476, 553, 590, 621, 660, 681, 816, 897, 928, 942, 967, 1028, 1041, 1060, 1109, 1121, 1179, 1196, 1241, 1261, 1286, 1309, 1321, 1354, 1394, 1442, 1458, 1465, 1475, 1490, 1500, 1503, 1517, 1528, 1574, 1694, 2978, 2984, 3060, 3094, 3100, 3116, 3141, 3141, 3154, 3168, 3235, 3516, 3566
Zero-point energy: 515.5 kJ/mol
Entropy at 298.15 K (vibrations below 60 cm^-1 counted as 60): 454.8 J/(mol K)
Rotational constants (GHz): 1.438, 0.688, 0.535

## C=CCNC(=S)NOC, C5H10N2OS

Frequencies (harmonic, cm-1): 33, 51, 85, 120, 131, 184, 252, 273, 313, 390, 478, 529, 549, 576, 604, 649, 696, 812, 920, 936, 957, 993, 1018, 1063, 1096, 1169, 1186, 1214, 1232, 1318, 1321, 1358, 1404, 1449, 1458, 1469, 1490, 1493, 1517, 1586, 1699, 3037, 3048, 3094, 3117, 3151, 3152, 3164, 3246, 3553, 3608
Zero-point energy: 408.2 kJ/mol
Entropy at 298.15 K (vibrations below 60 cm^-1 counted as 60): 427.8 J/(mol K)
Rotational constants (GHz): 1.615, 0.987, 0.719